Bond dissociation enthalpies of COc1cc(C(F)(F)F)ccn1 (calculated, isolated molecules, 298.15 K, machine-learned potential, ±0.5 kcal/mol)

bond: radicals formed | bond dissociation enthalpy (kcal/mol)
- C-O: methyl radical, [CH3] + [O]c1cc(C(F)(F)F)ccn1 | 75.6
- C-H: [CH2]Oc1cc(C(F)(F)F)ccn1 + hydrogen atom, [H] | 98.8
- C-O: methoxy radical, C[O] + FC(F)(F)c1c[c]ncc1 | 105.5
- C-H: COc1cc(C(F)(F)F)c[c]n1 + hydrogen atom, [H] | 108.8
- C-C: COc1c[c]ccn1 + F[C](F)F | 108.9
- C-H: COc1cc(C(F)(F)F)[c]cn1 + hydrogen atom, [H] | 116.1
- C-H: COc1[c]c(C(F)(F)F)ccn1 + hydrogen atom, [H] | 116.3
- C-F: COc1cc([C](F)F)ccn1 + fluorine atom, [F] | 118.9